# Reaction enthalpies from bond strengths (computed, gas phase, 298.15 K, bond dissociation enthalpies in kJ/mol, machine-learned potential, ±2 kJ/mol)

CC(O)CCl + ClCl (chlorine) -> CC(O)Cl + ClCCl (dichloromethane); broken C-C in CC(O)CCl 363.3, Cl-Cl in ClCl (chlorine) 242.0; formed C-Cl in CC(O)Cl 353.2, C-Cl in ClCCl (dichloromethane) 329.8; ΔH 605.3 - 683.0 = -77.7 kJ/mol

C=CC(N=C=O)C1CO1 + O (water) -> C=CC(O)N=C=O + C1CO1 (ethylene oxide); broken C-C in C=CC(N=C=O)C1CO1 322.4, O-H in O (water) 496.4; formed C-O in C=CC(O)N=C=O 330.9, C-H in C1CO1 (ethylene oxide) 434.8; ΔH 818.8 - 765.7 = 53.1 kJ/mol

CC(C)C(N)C(=O)NCCN + OO (hydrogen peroxide) -> NCCNC(=O)C(N)O + CC(C)O (2-propanol); broken C-C in CC(C)C(N)C(=O)NCCN 300.0, O-O in OO (hydrogen peroxide) 209.5; formed C-O in NCCNC(=O)C(N)O 360.7, C-O in CC(C)O (2-propanol) 398.9; ΔH 509.5 - 759.6 = -250.1 kJ/mol